# Computed bond lengths and angles (isolated molecules, atoms numbered as in the SMILES, hydrogens last)

## CN(/C=C\[N+](=O)[O-])CC1CC1

bond: length (Å)
C1-N2: 1.448
N2-C3: 1.344
C3=C4: 1.358
C4-N5: 1.423
N5=O6: 1.233
N5-O7: 1.230
N2-C8: 1.453
C8-C9: 1.504
C9-C10: 1.501
C10-C11: 1.503
C11-C9: 1.501

angle: value (degrees)
C1-N2-C3: 123.7
C1-N2-C8: 117.3
C3-N2-C8: 119.0
N2-C3-C4: 132.1
C3-C4-N5: 126.4
C4-N5-O6: 119.2
C4-N5-O7: 116.9
O6-N5-O7: 123.8
N2-C8-C9: 112.9
C8-C9-C10: 118.7
C8-C9-C11: 119.6
C10-C9-C11: 60.1
C9-C10-C11: 60.0
C10-C11-C9: 59.9

## c1cc(SCC2CCC2)c(S[C@H]2C[C@H]3CC[C@H]3[C@H]3CCCC[C@H]32)[nH]1

bond: length (Å)
C1:C2: 1.374
C2:C3: 1.424
C3-S4: 1.751
S4-C5: 1.815
C5-C6: 1.516
C6-C7: 1.548
C7-C8: 1.547
C8-C9: 1.545
C3:C10: 1.386
C10-S11: 1.740
S11-C12: 1.828
C12-C13: 1.520
C13-C14: 1.524
C14-C15: 1.543
C15-C16: 1.546
C16-C17: 1.552
C17-C18: 1.530
C18-C19: 1.538
C19-C20: 1.523
C20-C21: 1.539
C21-C22: 1.537
C22-C23: 1.526
C10:N24: 1.374
N24:C1: 1.365
C9-C6: 1.551
C23-C12: 1.528
C17-C14: 1.552
C23-C18: 1.549

angle: value (degrees)
C2-C1-N24: 107.9
C1-C2-C3: 107.4
C2-C3-S4: 127.4
C2-C3-C10: 107.3
S4-C3-C10: 125.3
C3-S4-C5: 100.1
S4-C5-C6: 114.0
C5-C6-C7: 113.1
C5-C6-C9: 112.1
C7-C6-C9: 88.3
C6-C7-C8: 88.8
C7-C8-C9: 88.5
C8-C9-C6: 88.8
C3-C10-S11: 131.5